**Computed conformers (isolated molecules, atoms numbered as in the SMILES, hydrogens last, from a machine-learned potential, ±0.4 kJ/mol)**

C#CNc1nncn1B(O)O

conformer,shape,energy above the lowest (kJ/mol)
1,C2-N3-C4-N5 -129°; C7-N8-B9-O10 -3°; N8-B9-O10-H15 178°; N8-B9-O11-H16 -11°,0.0
2,C2-N3-C4-N5 -1°; C7-N8-B9-O10 0°; N8-B9-O10-H15 -180°; N8-B9-O11-H16 180°; hydrogen bond N3-H···O11 2.07 Å,15.3
3,C2-N3-C4-N5 117°; C7-N8-B9-O10 -24°; N8-B9-O10-H15 -9°; N8-B9-O11-H16 1°,20.5
4,C2-N3-C4-N5 126°; C7-N8-B9-O10 -17°; N8-B9-O10-H15 175°; N8-B9-O11-H16 176°,24.9

CC(=O)Nc1nc(COc2c(C)c(S)c(F)c3cnncc23)n[nH]1

conformer,shape,energy above the lowest (kJ/mol)
1,C1-C2-N4-C5 -175°; C2-N4-C5-N6 176°; N6-C7-C8-O9 -70°; C7-C8-O9-C10 -55°; C8-O9-C10-C11 -79°; hydrogen bond N24-H···O3 2.09 Å,0.0
2,C1-C2-N4-C5 -168°; C2-N4-C5-N6 173°; N6-C7-C8-O9 -82°; C7-C8-O9-C10 72°; C8-O9-C10-C11 85°; hydrogen bond N24-H···O3 2.09 Å,2.3
3,C1-C2-N4-C5 178°; C2-N4-C5-N6 -180°; N6-C7-C8-O9 69°; C7-C8-O9-C10 -152°; C8-O9-C10-C11 -96°; hydrogen bond N24-H···O3 2.10 Å,8.6
4,C1-C2-N4-C5 179°; C2-N4-C5-N6 -180°; N6-C7-C8-O9 -70°; C7-C8-O9-C10 155°; C8-O9-C10-C11 96°; hydrogen bond N24-H···O3 2.10 Å,8.6

C(=N/C1CCCC1)/c1ccccc1

conformer,shape,energy above the lowest (kJ/mol)
1,C1-N2-C3-C4 -105°; N2-C1-C8-C9 44°,0.0
2,C1-N2-C3-C4 -108°; N2-C1-C8-C9 42°,1.1
3,C1-N2-C3-C4 -138°; N2-C1-C8-C9 -46°,1.2
4,C1-N2-C3-C4 -114°; N2-C1-C8-C9 49°,1.8
5,C1-N2-C3-C4 -115°; N2-C1-C8-C9 -134°,2.7